Conformers, computed (gas phase, atoms numbered as in the SMILES, hydrogens last, machine-learned potential, ±0.1 kcal/mol)

**CO[C@]12CCCC[C@@H]1NCC2**

| conformer | shape | energy above the lowest (kcal/mol) |
| --- | --- | --- |
| 1 | C1-O2-C3-C4 -58°; O2 on C3 axial; C11 on C3 equatorial; N9 on C8 equatorial | 0.00 |
| 2 | C1-O2-C3-C4 -177°; O2 on C3 axial; C11 on C3 equatorial; N9 on C8 equatorial | 0.32 |
| 3 | C1-O2-C3-C4 -178°; O2 on C3 axial; C11 on C3 equatorial; N9 on C8 equatorial | 1.31 |
| 4 | C1-O2-C3-C4 -59° | 5.93 |

**CO[C@H]1CCN[C@H]1S(=O)(=O)c1c[nH]cc1[Si](C)(C)C**

| conformer | shape | energy above the lowest (kcal/mol) |
| --- | --- | --- |
| 1 | C1-O2-C3-C4 69°; N6-C7-S8-O9 -49°; C7-S8-C11-C12 -96°; C14-C15-Si16-C17 11° | 0.00 |
| 2 | C1-O2-C3-C4 70°; N6-C7-S8-O9 71°; C7-S8-C11-C12 65°; C14-C15-Si16-C17 -122° | 1.26 |
| 3 | C1-O2-C3-C4 167°; N6-C7-S8-O9 -174°; C7-S8-C11-C12 -73°; C14-C15-Si16-C17 -107° | 2.59 |
| 4 | C1-O2-C3-C4 68°; N6-C7-S8-O9 -143°; C7-S8-C11-C12 -81°; C14-C15-Si16-C17 -106° | 4.09 |

**CC(C)c1c(F)cncc1S**

| conformer | shape | energy above the lowest (kcal/mol) |
| --- | --- | --- |
| 1 | C1-C2-C4-C5 60°; C9-C10-S11-H21 123° | 0.00 |
| 2 | C1-C2-C4-C5 -114°; C9-C10-S11-H21 -92° | 1.92 |

**CC(C)NCS/C=C/Sc1ncc2nnoc2c1S**

| conformer | shape | energy above the lowest (kcal/mol) |
| --- | --- | --- |
| 1 | C1-C2-N4-C5 77°; C2-N4-C5-S6 63°; N4-C5-S6-C7 65°; C5-S6-C7-C8 -112°; C7-C8-S9-C10 -136° | 0.00 |
| 2 | C1-C2-N4-C5 67°; C2-N4-C5-S6 58°; N4-C5-S6-C7 66°; C5-S6-C7-C8 -142°; C7-C8-S9-C10 143° | 0.65 |
| 3 | C1-C2-N4-C5 66°; C2-N4-C5-S6 57°; N4-C5-S6-C7 65°; C5-S6-C7-C8 -137°; C7-C8-S9-C10 151° | 1.20 |
| 4 | C1-C2-N4-C5 74°; C2-N4-C5-S6 178°; N4-C5-S6-C7 63°; C5-S6-C7-C8 152°; C7-C8-S9-C10 138° | 1.87 |
| 5 | C1-C2-N4-C5 72°; C2-N4-C5-S6 69°; N4-C5-S6-C7 -83°; C5-S6-C7-C8 163°; C7-C8-S9-C10 38° | 2.17 |

**CC(C)NCS/C=C\Sc1ncc2nnoc2c1S**

| conformer | shape | energy above the lowest (kcal/mol) |
| --- | --- | --- |
| 1 | C1-C2-N4-C5 175°; C2-N4-C5-S6 -54°; N4-C5-S6-C7 -60°; C5-S6-C7-C8 129°; C7-C8-S9-C10 -170° | 0.00 |
| 2 | C1-C2-N4-C5 -70°; C2-N4-C5-S6 -58°; N4-C5-S6-C7 99°; C5-S6-C7-C8 -154°; C7-C8-S9-C10 74° | 1.50 |
| 3 | C1-C2-N4-C5 61°; C2-N4-C5-S6 57°; N4-C5-S6-C7 -177°; C5-S6-C7-C8 -161°; C7-C8-S9-C10 176° | 1.97 |
| 4 | C1-C2-N4-C5 165°; C2-N4-C5-S6 91°; N4-C5-S6-C7 56°; C5-S6-C7-C8 -156°; C7-C8-S9-C10 166° | 3.69 |
| 5 | C1-C2-N4-C5 -175°; C2-N4-C5-S6 70°; N4-C5-S6-C7 58°; C5-S6-C7-C8 -177°; C7-C8-S9-C10 -63° | 3.85 |

**CCc1ccc(C(=O)N(C)c2cnc(NC(C)=O)nn2)cn1**

| conformer | shape | energy above the lowest (kcal/mol) |
| --- | --- | --- |
| 1 | C1-C2-C3-C4 -105°; C5-C6-C7-O8 -35°; C6-C7-N9-C10 -33°; C7-N9-C11-C12 -32°; N13-C14-N15-C16 179° | 0.00 |
| 2 | C1-C2-C3-C4 108°; C5-C6-C7-O8 39°; C6-C7-N9-C10 -166°; C7-N9-C11-C12 40°; N13-C14-N15-C16 -179° | 0.26 |
| 3 | C1-C2-C3-C4 -107°; C5-C6-C7-O8 -36°; C6-C7-N9-C10 -32°; C7-N9-C11-C12 -27°; N13-C14-N15-C16 4° | 0.42 |
| 4 | C1-C2-C3-C4 104°; C5-C6-C7-O8 -135°; C6-C7-N9-C10 32°; C7-N9-C11-C12 33°; N13-C14-N15-C16 -179° | 0.50 |